## Windmill cut from calcium oxide, Ca15O15, computed

Root-mean-square spreads of the atoms along three axes (Å): as cut 4.5 × 3.2 × 0.9, relaxed 2.9 × 2.4 × 1.3

Energy released: 27.3 eV, ±2%